Calculated positions (Å), relaxed molecules. Atoms in no particular order

| atom | x (Å) | y (Å) | z (Å) |
| --- | --- | --- | --- |
| N1 | -0.181 | -0.168 | -2.335 |
| N2 | 0.551 | -0.987 | -0.390 |
| H3 | -0.829 | 0.594 | -3.898 |
| C4 | -1.646 | 1.621 | 1.486 |
| H5 | 2.581 | -2.548 | 0.994 |
| C6 | 1.078 | -1.049 | 0.878 |
| H7 | -2.300 | 1.490 | -0.503 |
| H8 | 0.536 | -1.842 | -0.921 |
| H9 | 0.959 | -3.221 | 0.778 |
| C10 | 0.099 | 0.119 | -1.117 |
| H11 | 0.678 | 1.611 | 0.280 |
| H12 | -0.810 | 1.637 | 2.173 |
| C13 | -1.454 | 1.528 | 0.173 |
| H14 | 1.447 | -2.535 | 2.346 |
| H15 | -0.010 | 2.206 | -1.250 |
| C16 | -0.093 | 1.455 | -0.466 |
| O17 | 1.199 | -0.099 | 1.622 |
| C18 | 1.532 | -2.436 | 1.268 |
| O19 | -0.696 | 0.948 | -3.017 |
| H20 | -2.643 | 1.675 | 1.899 |

SMILES: C=CC/C(=N\O)NC(C)=O


| atom | x (Å) | y (Å) | z (Å) |
| --- | --- | --- | --- |
| H1 | 1.745 | 0.212 | 3.004 |
| H2 | -1.950 | -0.389 | -3.457 |
| H3 | -1.182 | 1.566 | -0.720 |
| C4 | -0.820 | -0.072 | -2.006 |
| O5 | -1.683 | 0.378 | -2.935 |
| O6 | -0.504 | -1.232 | -1.924 |
| C7 | -0.319 | 1.041 | -1.130 |
| H8 | 2.129 | -1.786 | 1.712 |
| Br9 | -1.453 | 0.730 | 1.977 |
| H10 | 1.073 | 1.413 | 0.452 |
| H11 | 1.401 | -0.051 | -0.471 |
| C12 | -0.071 | -0.308 | 1.031 |
| H13 | 0.193 | 1.754 | -1.777 |
| C14 | 0.605 | 0.552 | -0.026 |
| H15 | -0.616 | -1.126 | 0.567 |
| Si16 | 1.099 | -0.945 | 2.357 |
| H17 | 0.352 | -1.737 | 3.348 |

SMILES: O=C(O)CC[C@@H]([SiH3])Br


| atom | x (Å) | y (Å) | z (Å) |
| --- | --- | --- | --- |
| C1 | 2.894 | 2.521 | -0.870 |
| O2 | -1.778 | 0.556 | -1.410 |
| H3 | -3.006 | -3.557 | 0.114 |
| C4 | -0.816 | 0.582 | -0.669 |
| C5 | 1.896 | 2.295 | 1.107 |
| H6 | 0.703 | -0.504 | 0.402 |
| C7 | 3.149 | 2.547 | 0.459 |
| C8 | -0.728 | -1.928 | -0.370 |
| H9 | -0.045 | -2.770 | -0.270 |
| H10 | -1.947 | -1.352 | -1.725 |
| H11 | -1.748 | -4.253 | 1.169 |
| C12 | 0.070 | -0.631 | -0.475 |
| H13 | 3.505 | 2.655 | -1.743 |
| H14 | 4.103 | 2.725 | 0.921 |
| H15 | 1.704 | 2.236 | 2.164 |
| O16 | -1.503 | -2.184 | -1.505 |
| H17 | -3.203 | -3.530 | 1.879 |
| C18 | -0.473 | 1.842 | 0.104 |
| S19 | -1.708 | -1.845 | 1.170 |
| H20 | 0.722 | -0.694 | -1.350 |
| H21 | -1.056 | 2.660 | -0.319 |
| O22 | 1.576 | 2.273 | -1.100 |
| C23 | 0.979 | 2.139 | 0.120 |
| C24 | -2.488 | -3.463 | 1.064 |
| H25 | -0.802 | 1.680 | 1.134 |

SMILES: CS[C@@H](O)CC(=O)Cc1ccco1


| atom | x (Å) | y (Å) | z (Å) |
| --- | --- | --- | --- |
| C1 | -1.867 | 1.622 | 0.276 |
| C2 | -1.387 | 0.865 | 1.265 |
| C3 | 1.679 | -0.710 | -0.403 |
| C4 | -1.227 | 1.704 | -1.076 |
| H5 | 0.834 | 1.897 | -0.501 |
| H6 | 1.133 | -2.799 | -0.775 |
| O7 | 2.114 | -1.145 | -1.692 |
| H8 | -0.830 | -1.316 | 2.807 |
| H9 | -1.880 | 0.867 | 2.230 |
| C10 | -0.192 | -0.045 | 1.109 |
| H11 | 2.425 | -0.124 | 0.129 |
| O12 | -0.605 | -2.429 | 1.153 |
| H13 | 2.893 | -2.551 | -0.299 |
| C14 | 0.277 | -0.171 | -0.337 |
| H15 | 0.607 | 1.085 | -2.046 |
| H16 | -1.817 | 1.129 | -1.796 |
| H17 | -2.754 | 2.216 | 0.458 |
| C18 | -0.563 | -1.375 | 1.735 |
| C19 | 0.202 | 1.183 | -1.039 |
| H20 | -1.245 | 2.738 | -1.426 |
| H21 | 0.620 | 0.354 | 1.736 |
| H22 | -0.379 | -0.877 | -0.853 |
| C23 | 1.965 | -2.120 | -0.652 |

SMILES: O=C[C@@H]1C=CCC[C@H]1[C@H]1CO1


| atom | x (Å) | y (Å) | z (Å) |
| --- | --- | --- | --- |
| H1 | -1.035 | -1.827 | 2.101 |
| C2 | 0.506 | -0.469 | 1.452 |
| O3 | -1.612 | -3.357 | -0.125 |
| O4 | 0.789 | -3.338 | 0.516 |
| H5 | 0.246 | -2.613 | -2.156 |
| C6 | -0.704 | -1.305 | 1.202 |
| H7 | 1.270 | -0.918 | 2.073 |
| H8 | -0.849 | -1.255 | -1.782 |
| H9 | 0.877 | -1.180 | -1.293 |
| C10 | 0.469 | 2.301 | -1.078 |
| H11 | -1.051 | 3.542 | -0.044 |
| C12 | -0.165 | 1.504 | 0.042 |
| H13 | -1.549 | -0.751 | 0.798 |
| C14 | -0.122 | 3.012 | 0.097 |
| H15 | -1.128 | 1.070 | -0.181 |
| C16 | 0.723 | 0.747 | 0.936 |
| H17 | -0.058 | 2.343 | -2.019 |
| H18 | 1.545 | 2.262 | -1.157 |
| S19 | -0.381 | -2.644 | 0.065 |
| C20 | 0.015 | -1.821 | -1.448 |
| H21 | 0.554 | 3.455 | 0.812 |
| H22 | 1.657 | 1.240 | 1.186 |

SMILES: CS(=O)(=O)C/C=C\C1CC1


| atom | x (Å) | y (Å) | z (Å) |
| --- | --- | --- | --- |
| C1 | -0.212 | 0.806 | -0.319 |
| C2 | 0.263 | -1.899 | -0.110 |
| C3 | -1.186 | -0.038 | 0.215 |
| H4 | 1.765 | 0.928 | -1.146 |
| H5 | -1.692 | -2.071 | 0.736 |
| Br6 | 1.411 | 3.055 | 1.651 |
| C7 | -0.423 | 2.910 | 0.971 |
| C8 | -0.955 | -1.401 | 0.325 |
| O9 | -1.339 | 3.263 | 1.627 |
| C10 | 1.250 | -1.088 | -0.644 |
| C11 | -0.478 | 2.288 | -0.405 |
| O12 | 1.593 | -3.759 | -0.404 |
| H13 | 0.261 | 2.775 | -1.037 |
| N14 | 0.518 | -3.342 | 0.000 |
| O15 | -0.361 | -4.034 | 0.491 |
| H16 | -1.477 | 2.480 | -0.792 |
| H17 | -2.127 | 0.374 | 0.552 |
| H18 | 2.183 | -1.521 | -0.966 |
| C19 | 1.004 | 0.275 | -0.742 |

SMILES: O=C(Br)Cc1ccc([N+](=O)[O-])cc1